# Geometry (computed, gas phase, Å, at the energy minimum)

22
C12H9N
C -1.183 -2.658 -0.492
H 1.982 -2.754 -1.104
C 2.101 1.658 -0.124
H 3.130 1.579 -0.449
H -2.657 -4.082 -0.011
H -0.668 -0.238 0.341
H -0.124 3.958 1.000
C 1.907 -0.750 -0.559
C 1.336 -1.953 -0.768
C 0.283 3.006 0.691
H 2.970 -0.689 -0.755
C -2.580 -3.048 -0.343
H 2.237 3.763 0.252
C -1.884 1.960 1.151
H -3.106 -2.955 -1.292
H -3.082 -2.414 0.386
C 1.302 0.507 -0.118
N -2.985 2.032 1.506
C -0.024 0.626 0.313
C -0.033 -2.302 -0.608
C -0.521 1.865 0.712
C 1.600 2.891 0.271

Structure: CC#C/C=C\c1cccc(C#N)c1

35
C12H22Si
H 0.730 0.029 -5.506
H -1.331 2.224 -1.607
H 1.169 -2.169 2.760
C -0.738 1.440 -2.077
C 0.502 -1.401 4.715
C -0.325 -2.614 5.139
H 1.805 -1.481 6.448
Si -0.569 1.416 -3.928
H -0.441 0.428 2.889
H 2.421 -2.345 5.040
H -0.583 3.881 -4.205
C 0.078 3.069 -4.513
H -0.407 -2.666 6.225
C -2.243 1.110 -4.703
C -0.307 0.550 0.194
H -1.328 -2.572 4.718
C 0.614 0.057 -4.422
H -0.009 -0.493 5.046
C 0.238 -0.385 0.997
H 0.808 -1.194 0.549
H 1.069 3.272 -4.105
H 0.428 -0.268 -1.659
C 0.110 -0.392 2.438
H 0.149 -3.534 4.794
H 1.602 0.214 -3.986
H -2.966 1.863 -4.388
H -2.183 1.141 -5.792
C 0.624 -1.350 3.224
C -0.175 0.538 -1.248
H 0.256 -0.922 -4.101
H -2.633 0.133 -4.415
C 1.886 -1.450 5.361
H 2.483 -0.583 5.083
H 0.149 3.095 -5.601
H -0.882 1.359 0.633

Structure: CC(C)/C=C/C=C/C=C/[Si](C)(C)C